## Enthalpies of homolysis (calculated, isolated molecules, 298.15 K, machine-learned potential, ±0.6 kcal/mol)

### O=C1CC(c2ccccc2)CCN1CO

bond: radicals formed; enthalpy of homolysis (kcal/mol)
C-H: O=C1C[C](c2ccccc2)CCN1CO + hydrogen atom, [H]; 87.5
C-H: O=C1CC(c2ccccc2)C[CH]N1CO + hydrogen atom, [H]; 91.3
C-H: O=C1CC(c2ccccc2)CCN1[CH]O + hydrogen atom, [H]; 92.5
C-O: [CH2]N1CCC(c2ccccc2)CC1=O + hydroxyl radical, [OH]; 92.8
C-H: O=C1[CH]C(c2ccccc2)CCN1CO + hydrogen atom, [H]; 93.7
C-N: O=C1CC(c2ccccc2)CC[N]1 + [CH2]O; 95.6
C-H: O=C1CC(c2ccccc2)[CH]CN1CO + hydrogen atom, [H]; 99.6
C-C: O=C1C[CH]CCN1CO + phenyl radical, [c]1ccccc1; 101.8
O-H: [O]CN1CCC(c2ccccc2)CC1=O + hydrogen atom, [H]; 107.3
C-H: O=C1CC(c2[c]cccc2)CCN1CO + hydrogen atom, [H]; 111.9
C-H: O=C1CC(c2c[c]ccc2)CCN1CO + hydrogen atom, [H]; 112.7
C-H: O=C1CC(c2cc[c]cc2)CCN1CO + hydrogen atom, [H]; 113.0

### O=C1CC(c2ccccc2)CCN1[N+](=O)[O-]

N-N: O=C1CC(c2ccccc2)CC[N]1 + O=[N+][O-]; 44.7
C-H: O=C1C[C](c2ccccc2)CCN1[N+](=O)[O-] + hydrogen atom, [H]; 88.7
C-H: O=C1[CH]C(c2ccccc2)CCN1[N+](=O)[O-] + hydrogen atom, [H]; 93.6
C-H: O=C1CC(c2ccccc2)C[CH]N1[N+](=O)[O-] + hydrogen atom, [H]; 95.3
C-H: O=C1CC(c2ccccc2)[CH]CN1[N+](=O)[O-] + hydrogen atom, [H]; 100.7
C-C: O=C1C[CH]CCN1[N+](=O)[O-] + phenyl radical, [c]1ccccc1; 102.0
C-H: O=C1CC(c2[c]cccc2)CCN1[N+](=O)[O-] + hydrogen atom, [H]; 111.9
C-H: O=C1CC(c2c[c]ccc2)CCN1[N+](=O)[O-] + hydrogen atom, [H]; 112.8
C-H: O=C1CC(c2cc[c]cc2)CCN1[N+](=O)[O-] + hydrogen atom, [H]; 113.2

### O=C1CCCCN1Br

Br-N: O=C1CCCC[N]1 + bromine atom, [Br]; 53.6
C-H: O=C1CCC[CH]N1Br + hydrogen atom, [H]; 92.8
C-H: O=C1[CH]CCCN1Br + hydrogen atom, [H]; 94.0
C-H: O=C1C[CH]CCN1Br + hydrogen atom, [H]; 99.3
C-H: O=C1CC[CH]CN1Br + hydrogen atom, [H]; 100.0

### O=C1CCCCN1C(F)(F)F

C-H: O=C1[CH]CCCN1C(F)(F)F + hydrogen atom, [H]; 93.0
C-H: O=C1CCC[CH]N1C(F)(F)F + hydrogen atom, [H]; 93.8
C-N: O=C1CCCC[N]1 + F[C](F)F; 98.7
C-H: O=C1C[CH]CCN1C(F)(F)F + hydrogen atom, [H]; 99.5
C-H: O=C1CC[CH]CN1C(F)(F)F + hydrogen atom, [H]; 99.7
C-F: O=C1CCCCN1[C](F)F + fluorine atom, [F]; 124.2